**Computed bond dissociation enthalpy by substituent (isolated molecules, 298.15 K, ±2 kJ/mol)**

substituent: molecule, product, bond dissociation enthalpy (kJ/mol)
phenyl: OC(Cc1ccccc1)C1CC1, O[CH]C1CC1 + [CH2]c1ccccc1, 312.4
H: CC(O)C1CC1, [CH3] + O[CH]C1CC1, 362.2
formyl: O=CCC(O)C1CC1, [CH2]C=O + O[CH]C1CC1, 336.4
dimethylamino: CN(C)CC(O)C1CC1, [CH2]N(C)C + O[CH]C1CC1, 332.3
2-oxopropyl: CC(=O)CCC(O)C1CC1, [CH2]CC(C)=O + O[CH]C1CC1, 363.5
acetyl: CC(=O)CC(O)C1CC1, [CH2]C(C)=O + O[CH]C1CC1, 343.8